**Computed enthalpies of homolysis (gas phase, 298.15 K, machine-learned potential, ±2 kJ/mol)**

N#CN1CCC(CO)CC1=O

| bond | radicals formed | enthalpy of homolysis (kJ/mol) |
| --- | --- | --- |
| C-N | [C]#N + O=C1CC(CO)CC[N]1 | 483 |
| O-H | N#CN1CCC(C[O])CC1=O + [H] (hydrogen atom) | 442 |
| C-H | N#CN1C[CH]C(CO)CC1=O + [H] (hydrogen atom) | 419 |
| C-H | N#CN1CC[C](CO)CC1=O + [H] (hydrogen atom) | 413 |
| C-H | N#CN1CCC([CH]O)CC1=O + [H] (hydrogen atom) | 397 |
| C-O | [CH2]C1CCN(C#N)C(=O)C1 + [OH] (hydroxyl radical) | 397 |
| C-H | N#CN1[CH]CC(CO)CC1=O + [H] (hydrogen atom) | 395 |
| C-H | N#CN1CCC(CO)[CH]C1=O + [H] (hydrogen atom) | 392 |
| C-C | N#CN1CC[CH]CC1=O + [CH2]O | 360 |

Oc1cc(Cl)ccn1

| bond | radicals formed | enthalpy of homolysis (kJ/mol) |
| --- | --- | --- |
| C-H | Oc1[c]c(Cl)ccn1 + [H] (hydrogen atom) | 488 |
| C-H | Oc1cc(Cl)[c]cn1 + [H] (hydrogen atom) | 488 |
| C-O | [OH] (hydroxyl radical) + Clc1c[c]ncc1 | 482 |
| C-H | Oc1cc(Cl)c[c]n1 + [H] (hydrogen atom) | 455 |
| O-H | [O]c1cc(Cl)ccn1 + [H] (hydrogen atom) | 411 |
| C-Cl | Oc1c[c]ccn1 + [Cl] (chlorine atom) | 403 |